Conformers (calculated, gas phase, atoms numbered as in the SMILES, hydrogens last, ±0.1 kcal/mol)

CC(=O)c1nnncc1[C@@H](C)c1ccnnc1:

conformer: shape | energy above the lowest (kcal/mol)
- 1: C1-C2-C4-N5 -17°; C8-C9-C10-C11 -12°; C9-C10-C12-C13 127° | 0.00
- 2: C1-C2-C4-N5 -13°; C8-C9-C10-C11 -11°; C9-C10-C12-C13 -48° | 0.15
- 3: C1-C2-C4-N5 -9°; C8-C9-C10-C11 -14°; C9-C10-C12-C13 -49° | 0.18
- 4: C1-C2-C4-N5 26°; C8-C9-C10-C11 -55°; C9-C10-C12-C13 84° | 0.94

C#C[C@@H]1N[C@@H]2CNCN[C@@]2(OC)CC[C@@H]1C:

- 1: N9-C10-O11-C12 62°; N4 on C5 equatorial; O11 on C10 axial; C13 on C10 equatorial | 0.00
- 2: N9-C10-O11-C12 62°; N4 on C5 equatorial; O11 on C10 axial; C13 on C10 equatorial | 2.06
- 3: N9-C10-O11-C12 51°; N4 on C5 equatorial; O11 on C10 axial; C13 on C10 equatorial | 2.73
- 4: N9-C10-O11-C12 62°; N4 on C5 equatorial; O11 on C10 axial; C13 on C10 equatorial | 3.08

C#C[C@@H]1N[C@@H]2CNCN[C@]2(OC)CC[C@H]1C:

- 1: N9-C10-O11-C12 -58°; N4 on C5 axial; O11 on C10 axial; C13 on C10 equatorial | 0.00
- 2: N9-C10-O11-C12 -58°; N4 on C5 axial; O11 on C10 axial; C13 on C10 equatorial | 0.01
- 3: N9-C10-O11-C12 171°; N4 on C5 axial; O11 on C10 axial; C13 on C10 equatorial | 1.04
- 4: N9-C10-O11-C12 -62°; N4 on C5 axial; O11 on C10 axial; C13 on C10 equatorial | 1.75
- 5: N9-C10-O11-C12 -54°; N4 on C5 equatorial; O11 on C10 equatorial; C13 on C10 axial | 1.99

C#C[C@@H]1N[C@H]2CNCN[C@@]2(OC)CC[C@@H]1C:

- 1: N9-C10-O11-C12 57°; N4 on C5 axial; O11 on C10 axial; C13 on C10 equatorial | 0.00
- 2: N9-C10-O11-C12 52°; N4 on C5 axial; O11 on C10 axial; C13 on C10 equatorial | 0.05
- 3: N9-C10-O11-C12 171°; N4 on C5 axial; O11 on C10 axial; C13 on C10 equatorial | 3.52